# Conformers (computed, gas phase, atoms numbered as in the SMILES, hydrogens last, ±0.4 kJ/mol)

## O=C(N[C@@H](S)CO)c1ccccc1

conformer,shape,ΔE (kJ/mol)
1,O1-C2-N3-C4 -10°; C2-N3-C4-S5 -77°; N3-C4-S5-H16 96°; N3-C4-C6-O7 -86°; C4-C6-O7-H19 60°; hydrogen bond O7-H···O1 1.79 Å,0.0
2,O1-C2-N3-C4 -6°; C2-N3-C4-S5 -60°; N3-C4-S5-H16 61°; N3-C4-C6-O7 171°; C4-C6-O7-H19 60°,3.7
3,O1-C2-N3-C4 7°; C2-N3-C4-S5 74°; N3-C4-S5-H16 -79°; N3-C4-C6-O7 171°; C4-C6-O7-H19 51°,4.3
4,O1-C2-N3-C4 7°; C2-N3-C4-S5 158°; N3-C4-S5-H16 -66°; N3-C4-C6-O7 73°; C4-C6-O7-H19 -20°; hydrogen bond O7-H···O1 1.88 Å,5.5
5,O1-C2-N3-C4 -9°; C2-N3-C4-S5 -60°; N3-C4-S5-H16 64°; N3-C4-C6-O7 56°; C4-C6-O7-H19 -71°,6.5

## O=C(N[C@@H](S)c1ccccc1)c1ccccc1

conformer,shape,ΔE (kJ/mol)
1,O1-C2-N3-C4 4°; C2-N3-C4-S5 71°; N3-C4-S5-H20 -62°; N3-C4-C6-C7 112°; O1-C2-C12-C13 -21°,0.0
2,O1-C2-N3-C4 -7°; C2-N3-C4-S5 155°; N3-C4-S5-H20 -59°; N3-C4-C6-C7 106°; O1-C2-C12-C13 21°,7.4
3,O1-C2-N3-C4 -3°; C2-N3-C4-S5 134°; N3-C4-S5-H20 -60°; N3-C4-C6-C7 107°; O1-C2-C12-C13 157°,8.5
4,O1-C2-N3-C4 6°; C2-N3-C4-S5 154°; N3-C4-S5-H20 85°; N3-C4-C6-C7 149°; O1-C2-C12-C13 156°,8.9
5,O1-C2-N3-C4 1°; C2-N3-C4-S5 108°; N3-C4-S5-H20 170°; N3-C4-C6-C7 -71°; O1-C2-C12-C13 23°,12.0

## O=C(NCCc1ccccc1)c1ccccc1

conformer,shape,ΔE (kJ/mol)
1,O1-C2-N3-C4 -10°; C2-N3-C4-C5 -78°; N3-C4-C5-C6 -57°; C4-C5-C6-C7 94°; O1-C2-C12-C13 152°,0.0
2,O1-C2-N3-C4 -8°; C2-N3-C4-C5 -75°; N3-C4-C5-C6 -58°; C4-C5-C6-C7 -83°; O1-C2-C12-C13 -160°,0.2
3,O1-C2-N3-C4 -9°; C2-N3-C4-C5 -75°; N3-C4-C5-C6 -56°; C4-C5-C6-C7 -82°; O1-C2-C12-C13 19°,0.2
4,O1-C2-N3-C4 -5°; C2-N3-C4-C5 161°; N3-C4-C5-C6 58°; C4-C5-C6-C7 70°; O1-C2-C12-C13 -159°,3.8

## O=C(NCS)c1ccccc1

conformer,shape,ΔE (kJ/mol)
1,O1-C2-N3-C4 -7°; C2-N3-C4-S5 -75°; N3-C4-S5-H15 69°; O1-C2-C6-C7 -158°,0.0
2,O1-C2-N3-C4 -8°; C2-N3-C4-S5 -77°; N3-C4-S5-H15 69°; O1-C2-C6-C7 -25°,2.5
3,O1-C2-N3-C4 4°; C2-N3-C4-S5 138°; N3-C4-S5-H15 85°; O1-C2-C6-C7 25°,11.2
4,O1-C2-N3-C4 -149°; C2-N3-C4-S5 72°; N3-C4-S5-H15 -71°; O1-C2-C6-C7 -132°,21.4
5,O1-C2-N3-C4 164°; C2-N3-C4-S5 110°; N3-C4-S5-H15 72°; O1-C2-C6-C7 133°,24.2